# Isomers, calculated (gas phase, 298.15 K)

## C7H7FO2S (±0.9 kJ/mol)

| isomer | ΔH relative to the lowest isomer listed (kJ/mol) |
| --- | --- |
| C#CS[C@H]1C[C@]1(F)C(=O)OC | 0.0 |
| C#CS[C@H]1C[C@@]1(F)C(=O)OC | 2.7 |

## C6H9ClOS (±0.8 kJ/mol)

| isomer | ΔH relative to the lowest isomer listed (kJ/mol) |
| --- | --- |
| O=C1CC[C@H](S)C[C@H]1Cl | 0.0 |
| O=C1CC[C@H](S)C[C@@H]1Cl | 5.8 |

## C7H15FN2 (±1.9 kJ/mol)

| isomer | ΔH relative to the lowest isomer listed (kJ/mol) |
| --- | --- |
| CN(C)[C@H]1CCC[C@H](F)N1 | 0.0 |
| CN(C)N1CCC(F)CC1 | 112.1 |
| CC(C)N1CCN(F)CC1 | 194.8 |
| CN(C)C1CCN(F)CC1 | 212.4 |

## C14H24FNO (±1.1 kJ/mol)

| isomer | ΔH relative to the lowest isomer listed (kJ/mol) |
| --- | --- |
| CO[C@]12[C@H]3NCCCC[C@H]3[C@H]1CCCC[C@H]2F | 0.0 |
| CO[C@]12[C@@H](CCCC[C@H]1F)[C@@H]1CCCCN[C@H]12 | 3.4 |
| CO[C@]12[C@H](F)CCCC[C@@H]1[C@@H]1CCCCN[C@H]12 | 38.2 |
| CO[C@]12[C@@H](CCCC[C@H]1F)[C@H]1CCCCN[C@@H]12 | 40.2 |

## C10H8ClF3O2 (±1.1 kJ/mol)

| isomer | ΔH relative to the lowest isomer listed (kJ/mol) |
| --- | --- |
| FC(F)(F)OCO/C=C\c1ccc(Cl)cc1 | 0.0 |
| FC(F)(F)OCO/C=C/c1ccc(Cl)cc1 | 3.4 |

## C11H16N6O2 (±3 kJ/mol)

| isomer | ΔH relative to the lowest isomer listed (kJ/mol) |
| --- | --- |
| NC(=O)N1CCCN(CC(=O)c2ccc(N)nn2)C1 | 0.0 |
| O=C(Nc1cncnn1)N[C@H]1OC[C@@H]2NCCC[C@H]12 | 46.4 |
| OC[C@H](CNc1nc2c([nH]1)COCC2)n1ccnn1 | 113.5 |
| C(=N/O/C=N\[C@H]1OCN[C@H]2CCC[C@H]12)/c1ncn[nH]1 | 215.9 |
| O=[N+]([O-])/C(=C/[C@H]1CNC[C@@H]2CCC[C@@H]21)n1ncnn1 | 439.8 |

## C8H9NO3 (±0.9 kJ/mol)

| isomer | ΔH relative to the lowest isomer listed (kJ/mol) |
| --- | --- |
| CC(=O)C[C@H](O)/C=C/C(=O)C#N | 0.0 |
| CC(=O)C[C@H](O)/C=C\C(=O)C#N | 12.6 |

## C4H3F3N4 (±2 kJ/mol)

| isomer | ΔH relative to the lowest isomer listed (kJ/mol) |
| --- | --- |
| Nc1ncnc(C(F)(F)F)n1 | 0.0 |
| C=Cn1nnc(C(F)(F)F)n1 | 242.2 |